# Geometry (calculated, isolated molecules, Å, at the energy minimum)

12
C5H2ClN3S
H 2.4621 -2.0943 -1.2409
N -0.1944 0.7799 1.2626
C -2.2602 1.4727 0.3177
C 1.2180 -0.6835 0.0308
Cl -1.8304 -0.1143 -2.2176
N 0.3803 -0.7446 -1.0006
C -1.0408 0.7219 0.2269
H 1.6081 0.1281 2.0058
C -0.7384 -0.0469 -0.9000
C 0.9244 0.0851 1.1691
S 2.7182 -1.5786 -0.0337
N -3.2468 2.0745 0.3799

Structure: N#Cc1ncc(S)nc1Cl